Deprotonation enthalpies (calculated, gas phase, 298.15 K, ±0.5 kcal/mol)

COCNC(=O)c1cccc(C(C)C)c1:

ion formed: atom, deprotonation enthalpy (kcal/mol)
- COC[N-]C(=O)c1cccc(C(C)C)c1: N, 350.3

C=CC(OC(C)=O)P(C)C:

- C=CC(OC([CH2-])=O)P(C)C: C, 364.1

COCC(=O)CP(C)(C)=O:

- COCC(=O)[CH-]P(C)(C)=O: C, 342.0
- CO[CH-]C(=O)CP(C)(C)=O: C, 351.8